Computed geometry (gas phase, Å, at the energy minimum)

29
C12H15BrO
Br 3.71 -0.75 -1.50
C 1.67 -0.01 1.25
H -1.75 -0.95 -2.79
C 1.20 -0.40 2.51
C -1.04 -0.52 1.62
H -0.43 1.63 -1.77
H -0.52 -0.94 3.66
C -2.98 -0.29 -0.48
H 3.02 1.50 -0.71
C -1.10 -1.03 -1.91
H 1.14 0.39 -0.79
C 0.77 0.11 0.19
H -2.08 -0.72 1.80
H -3.60 -0.19 -1.37
C -1.44 1.40 -1.43
H -1.72 2.14 -0.68
H -3.12 -1.30 -0.09
H 1.91 -0.49 3.32
C -0.15 -0.64 2.69
H -0.07 -0.87 -2.24
H -1.17 -2.05 -1.53
H -2.11 1.49 -2.28
C -0.60 -0.14 0.36
H -3.35 0.41 0.27
C -1.53 -0.02 -0.85
H 4.66 1.08 -0.13
C 3.12 0.27 1.09
O 3.90 0.15 2.01
C 3.64 0.74 -0.25
SMILES: CC(C)(C)c1cccc(C(=O)CBr)c1

36
C15H20O
C 1.64 -0.22 -1.92
H -2.05 -2.64 0.68
H -3.53 -4.17 2.01
C -4.03 -2.04 2.43
H 0.09 1.38 0.63
C 1.38 3.27 -0.34
C 1.86 2.24 -1.36
H 1.43 -2.30 -2.36
C 1.42 2.70 -2.76
H -0.74 -2.92 1.81
C 1.29 0.85 -1.09
H -3.83 -3.80 3.77
H 3.81 3.17 -1.51
C 1.14 -1.49 -1.70
H -2.22 -1.90 3.66
O -1.35 0.07 2.05
C -1.05 -0.87 1.33
H 1.69 3.00 0.67
C 3.39 2.18 -1.31
C 0.41 0.60 -0.04
H 2.32 -0.06 -2.74
C -2.59 -2.29 2.72
H 0.33 2.77 -2.81
C -0.11 -0.68 0.18
C -1.59 -2.26 1.60
H 1.76 2.02 -3.53
H 3.73 1.85 -0.33
H -0.12 -2.73 -0.49
H -4.30 -1.86 1.39
C 0.26 -1.73 -0.65
H 0.30 3.38 -0.36
C -3.57 -3.42 2.80
H 1.83 3.69 -2.97
H 3.79 1.49 -2.05
H -4.61 -1.49 3.15
H 1.82 4.24 -0.58
SMILES: CC(C)(C)c1cccc(C(=O)CC2CC2)c1

29
C12H15ClO
H 2.45 0.96 -2.29
H -2.25 2.60 -0.19
H -3.20 0.48 -1.12
C -0.06 -0.81 1.82
C -2.58 0.53 1.51
Cl 1.63 -0.89 -3.49
H 0.54 0.37 -1.28
H -1.63 -0.02 -1.76
C 3.01 -0.80 -1.14
H -2.52 -1.09 -0.68
H -0.84 2.56 0.88
H -2.85 -0.49 1.75
C -1.32 2.07 0.03
O 4.07 -1.35 -0.94
C -1.61 0.60 0.33
H 3.08 -1.99 1.22
H -2.16 1.00 2.40
C 0.71 -0.14 -0.34
H -0.81 -0.83 2.59
C -0.30 -0.13 0.63
C 1.92 -0.80 -0.13
C 2.14 -1.48 1.07
H -3.49 1.07 1.25
H 3.76 -0.03 -2.97
C -2.28 -0.05 -0.89
H -0.66 2.18 -0.83
C 2.81 -0.05 -2.45
C 1.15 -1.48 2.04
H 1.31 -1.99 2.98
SMILES: CC(C)(C)c1cccc(C(=O)CCl)c1

26
C11H13BrO
C 2.07 3.32 -0.05
C 0.08 -2.89 -1.04
H 0.95 5.15 -0.30
H 1.07 -2.47 -1.22
C 2.00 1.95 0.13
H 3.03 3.82 -0.10
H -1.82 -4.11 0.50
O 1.76 -0.78 0.58
H -2.57 -2.71 -0.27
H -2.29 -2.72 1.47
Br -1.91 4.45 -0.24
H 0.17 -2.71 1.08
C 0.76 1.31 0.18
H -0.57 -2.60 -1.87
H 2.89 1.35 0.22
C 0.73 -0.18 0.37
C -0.41 2.06 0.07
C -1.88 -3.02 0.51
H -1.15 -0.53 -0.57
H -1.18 -0.56 1.17
C -0.50 -2.40 0.28
H -1.38 1.60 0.11
C -0.60 -0.88 0.30
C 0.91 4.08 -0.16
H 0.17 -3.98 -1.05
C -0.32 3.44 -0.10
SMILES: CC(C)CC(=O)c1cccc(Br)c1

26
C11H13ClO
C 0.62 0.54 0.13
C -1.15 1.02 2.66
C -0.05 -0.51 0.99
H 0.15 -2.15 3.18
H 0.53 -1.43 0.88
C -0.58 -1.34 3.28
H -0.33 -1.60 -1.36
C 1.10 1.39 -2.16
H 0.82 0.21 2.80
H 0.54 0.02 -5.22
H -1.04 -0.72 0.59
H 1.50 2.27 -1.68
C 0.57 0.12 -4.14
C -0.16 -0.12 2.46
O 1.19 1.50 0.61
C 0.07 -0.89 -3.34
H -1.21 1.30 3.71
C 1.08 1.27 -3.54
C 0.07 -0.78 -1.96
Cl -0.58 -2.32 -4.07
H -0.86 1.90 2.09
H -0.66 -1.09 4.34
H -1.55 -1.71 2.95
H 1.48 2.06 -4.16
H -2.15 0.71 2.34
C 0.59 0.36 -1.36
SMILES: CC(C)CC(=O)c1cccc(Cl)c1